Reaction energies, computed (gas phase, 298.15 K, ±2 kJ/mol)

reaction	type	reaction enthalpy (kJ/mol)	ΔG (kJ/mol)
CN(C)CCCBr + methane (C) → bromoethane (CCBr) + CCN(C)C	exchange of groups with methane	15	6
CN(C)CCCBr + ammonia (N) → CN(C)CCCN + hydrogen bromide (Br)	exchange of bromine for amino	24	28
CN(C)CCCBr + chlorine (ClCl) → CN(CCl)CCCBr + hydrogen chloride (Cl)	chlorination of a saturated carbon	-139	-138
CN(C)CCCBr → C=CCN(C)C + hydrogen bromide (Br)	loss of hydrogen bromide	73	28